Calculated reaction thermochemistry (gas phase, 298.15 K, from a machine-learned potential, ±3 kJ/mol)

reaction,type,ΔH (kJ/mol),ΔG (kJ/mol)
CC(=O)O + O=Cc1cc(O)no1 -> CC(=O)Oc1cc(C=O)on1 + O,reverse of the hydrolysis of the C(=O)-O bond,23.4,28.4
CC(=O)Oc1cc(C=NO)on1 + O -> CC(=O)Oc1cc(C=O)on1 + NO,reverse of the oxime formation,64.3,57.2